# Computed conformers (isolated molecules, atoms numbered as in the SMILES, hydrogens last, from a machine-learned potential, ±0.4 kJ/mol)

## C=CCC(=O)/C=C/CC(C)=O

| conformer | shape | energy above the lowest (kJ/mol) |
| --- | --- | --- |
| 1 | C1-C2-C3-C4 -125°; C2-C3-C4-O5 -95°; C3-C4-C6-C7 -2°; C6-C7-C8-C9 -130°; C7-C8-C9-C10 169° | 0.00 |
| 2 | C1-C2-C3-C4 -127°; C2-C3-C4-O5 -3°; C3-C4-C6-C7 2°; C6-C7-C8-C9 -128°; C7-C8-C9-C10 171° | 0.43 |
| 3 | C1-C2-C3-C4 -112°; C2-C3-C4-O5 107°; C3-C4-C6-C7 -7°; C6-C7-C8-C9 -125°; C7-C8-C9-C10 173° | 0.63 |
| 4 | C1-C2-C3-C4 -120°; C2-C3-C4-O5 -91°; C3-C4-C6-C7 2°; C6-C7-C8-C9 118°; C7-C8-C9-C10 -96° | 1.88 |
| 5 | C1-C2-C3-C4 -122°; C2-C3-C4-O5 -94°; C3-C4-C6-C7 0°; C6-C7-C8-C9 -121°; C7-C8-C9-C10 109° | 2.58 |

## C=CCC(=O)/C=C/CC(C)C

| conformer | shape | energy above the lowest (kJ/mol) |
| --- | --- | --- |
| 1 | C1-C2-C3-C4 128°; C2-C3-C4-O5 6°; C3-C4-C6-C7 -1°; C6-C7-C8-C9 119°; C7-C8-C9-C10 -64° | 0.00 |
| 2 | C1-C2-C3-C4 -127°; C2-C3-C4-O5 -6°; C3-C4-C6-C7 1°; C6-C7-C8-C9 122°; C7-C8-C9-C10 -61° | 0.06 |
| 3 | C1-C2-C3-C4 -116°; C2-C3-C4-O5 -108°; C3-C4-C6-C7 -180°; C6-C7-C8-C9 -118°; C7-C8-C9-C10 -173° | 0.24 |
| 4 | C1-C2-C3-C4 -124°; C2-C3-C4-O5 -95°; C3-C4-C6-C7 0°; C6-C7-C8-C9 111°; C7-C8-C9-C10 -178° | 0.37 |
| 5 | C1-C2-C3-C4 -124°; C2-C3-C4-O5 -97°; C3-C4-C6-C7 1°; C6-C7-C8-C9 115°; C7-C8-C9-C10 60° | 0.89 |

## C=CCC(=O)/C=C\CC(C)C

| conformer | shape | energy above the lowest (kJ/mol) |
| --- | --- | --- |
| 1 | C1-C2-C3-C4 -128°; C2-C3-C4-O5 -7°; C3-C4-C6-C7 -168°; C6-C7-C8-C9 -87°; C7-C8-C9-C10 175° | 0.00 |
| 2 | C1-C2-C3-C4 -129°; C2-C3-C4-O5 -8°; C3-C4-C6-C7 -167°; C6-C7-C8-C9 -109°; C7-C8-C9-C10 65° | 0.17 |
| 3 | C1-C2-C3-C4 -116°; C2-C3-C4-O5 -104°; C3-C4-C6-C7 171°; C6-C7-C8-C9 -126°; C7-C8-C9-C10 -173° | 1.21 |
| 4 | C1-C2-C3-C4 -116°; C2-C3-C4-O5 -104°; C3-C4-C6-C7 170°; C6-C7-C8-C9 105°; C7-C8-C9-C10 57° | 2.73 |
| 5 | C1-C2-C3-C4 14°; C2-C3-C4-O5 -102°; C3-C4-C6-C7 172°; C6-C7-C8-C9 109°; C7-C8-C9-C10 174° | 2.80 |

## C=CCC(=O)/C=C\CC(F)(F)F

| conformer | shape | energy above the lowest (kJ/mol) |
| --- | --- | --- |
| 1 | C1-C2-C3-C4 -116°; C2-C3-C4-O5 -108°; C3-C4-C6-C7 176°; C6-C7-C8-C9 -174°; C7-C8-C9-F10 -59° | 0.00 |
| 2 | C1-C2-C3-C4 -127°; C2-C3-C4-O5 -3°; C3-C4-C6-C7 -176°; C6-C7-C8-C9 174°; C7-C8-C9-F10 -60° | 0.27 |
| 3 | C1-C2-C3-C4 -116°; C2-C3-C4-O5 -107°; C3-C4-C6-C7 164°; C6-C7-C8-C9 -153°; C7-C8-C9-F10 59° | 0.40 |
| 4 | C1-C2-C3-C4 14°; C2-C3-C4-O5 -108°; C3-C4-C6-C7 175°; C6-C7-C8-C9 -175°; C7-C8-C9-F10 -60° | 3.23 |